Conformers of C=C[C@@H](C#CC)N/C=C/CCl, calculated (gas phase, atoms numbered as in the SMILES, hydrogens last, from a machine-learned potential, ±0.4 kJ/mol)

conformer  shape                                                                     relative energy (kJ/mol)
1          C1-C2-C3-C4 -2°; C2-C3-N7-C8 169°; C3-N7-C8-C9 -11°; C8-C9-C10-Cl11 109°  0.0
2          C1-C2-C3-C4 0°; C2-C3-N7-C8 170°; C3-N7-C8-C9 146°; C8-C9-C10-Cl11 114°   2.8
3          C1-C2-C3-C4 2°; C2-C3-N7-C8 -66°; C3-N7-C8-C9 -147°; C8-C9-C10-Cl11 110°  4.6
4          C1-C2-C3-C4 117°; C2-C3-N7-C8 68°; C3-N7-C8-C9 9°; C8-C9-C10-Cl11 -108°   5.9
5          C1-C2-C3-C4 12°; C2-C3-N7-C8 -71°; C3-N7-C8-C9 11°; C8-C9-C10-Cl11 -110°  7.2